Tautomers (calculated, gas phase, 298.15 K, from a machine-learned potential, ±0.3 kcal/mol)

| tautomer A | tautomer B | ΔH (A to B) (kcal/mol) | ΔG (A to B) (kcal/mol) |
| --- | --- | --- | --- |
| CC(CCF)C(=O)OO | CC(CCF)=C(O)OO | 26.0 | 25.2 |
| CCC(Cl)C(C)=O | CCC(Cl)=C(C)O | 6.9 | 7.2 |
| CCC(Cl)C(C)=O | C=C(O)C(Cl)CC | 10.1 | 10.9 |
| CCOC(=O)C[N+](=O)[O-] | CCOC(O)=C[N+](=O)[O-] | 9.8 | 11.1 |
| CCOC(=O)C[N+](=O)[O-] | CCOC(=O)C=[N+]([O-])O | 11.0 | 11.2 |
| CCOC(=O)C[N+](=O)[O-] | CCOC(O)=C=[N+]([O-])O | 58.0 | 58.1 |
| O=CCC[SiH3] | OC=CC[SiH3] | 7.8 | 8.0 |
| CC(=O)CC(=O)O | CC(=O)C=C(O)O | 6.8 | 7.7 |
| CC(=O)CC(=O)O | CC(O)=CC(=O)O | -3.2 | -1.9 |
| CC(=O)CC(=O)O | C=C(O)CC(=O)O | 9.9 | 10.7 |
| CC(=O)CC(=O)O | C=C(O)C=C(O)O | 27.5 | 28.3 |
| Nc1ncccn1 | N=c1nccc[nH]1 | 17.3 | 17.1 |